Computed geometry (gas phase, Å, at the energy minimum)

35
C14H16N2O3
C -1.719 -4.132 0.960
O 1.685 2.167 -3.998
H -0.087 4.024 -3.361
C -1.834 1.369 0.784
H 3.620 1.886 -2.482
H 1.421 0.126 -0.909
H -2.191 -4.651 0.128
H -2.497 -3.680 1.572
C -1.183 0.266 1.263
O 2.137 -2.196 2.989
C 0.717 -1.398 1.201
C 0.356 2.413 -2.045
H -1.182 -4.861 1.564
H 2.232 -0.310 2.264
H 1.478 -2.895 3.024
H 0.769 -0.648 3.204
H 2.717 2.117 -1.031
C 0.011 -0.185 0.649
O -0.185 -2.427 1.565
H -2.184 4.639 -2.157
H -1.310 -2.340 -0.166
C -1.321 2.088 -0.324
C 1.637 2.145 -2.785
H 1.428 -1.780 0.458
C -1.592 3.799 -1.816
C 1.474 -1.063 2.475
C -0.776 -3.073 0.446
H 0.013 -3.515 -0.173
N 2.732 1.904 -2.011
C -0.107 1.663 -0.928
N -2.042 3.156 -0.763
H -1.584 -0.292 2.098
C 0.529 0.497 -0.423
C -0.405 3.461 -2.496
H -2.757 1.723 1.221
SMILES: CCO[C@H](CO)c1ccc2nccc(C(N)=O)c2c1

28
C9H13N5O
O -0.362 -0.189 1.293
C 3.099 -0.049 3.672
H 3.135 -0.232 4.737
N -3.500 -0.075 -1.233
H -1.390 2.245 -1.741
C 1.904 -0.123 2.971
C -2.235 0.149 -1.887
N 0.915 0.349 -0.522
H -1.580 1.356 -0.207
H 1.869 0.552 -0.777
N -4.144 -1.284 -1.633
N 4.259 0.250 3.082
H -2.419 0.315 -2.950
C 0.714 0.079 0.779
C -1.058 -0.850 -1.671
C -0.134 0.378 -1.513
H 0.338 0.627 -2.461
C 1.972 0.132 1.610
N 3.120 0.433 0.998
H -4.652 -1.088 -2.485
H -3.348 -0.148 -0.235
H 0.960 -0.363 3.434
C -1.374 1.265 -1.272
H -3.453 -1.999 -1.850
C 4.204 0.475 1.771
H -0.808 -1.550 -2.465
H -1.171 -1.372 -0.723
H 5.138 0.717 1.281
SMILES: NN[C@@H]1C[C@H](NC(=O)c2ccncn2)C1

10
C2H4F2N2
H 0.393 1.054 0.777
F 0.235 -1.282 2.144
H -1.364 1.105 -2.212
N -1.150 1.203 -1.234
H -0.609 2.036 -1.038
F 2.008 -1.117 0.891
N -0.614 0.043 -0.752
H 0.327 -2.016 0.287
C 0.126 0.121 0.282
C 0.648 -1.147 0.854
SMILES: N/N=C/C(F)F

10
C2H4F2N2
F 0.917 -0.156 -1.472
H -2.595 -0.185 -0.143
C 1.091 0.351 -0.210
C 0.331 -0.453 0.797
F 2.413 0.301 0.064
N -1.643 0.140 -0.142
N -0.944 -0.533 0.832
H 0.891 -0.949 1.577
H -1.236 0.091 -1.066
H 0.775 1.394 -0.238
SMILES: N/N=C\C(F)F